**Enthalpies of isomers, calculated (gas phase, 298.15 K)**

C18H23NO (±1.3 kJ/mol):

isomer,relative enthalpy (kJ/mol)
C(=C/[C@@]12CCNC[C@@H]1OC2)/[C@@H]1CCc2ccccc2C1,0.0
C(=C/[C@@]12CCNC[C@@H]1OC2)/[C@H]1CCc2ccccc2C1,0.8
C(=C/[C@@]12CCNC[C@H]1OC2)/[C@@H]1CCc2ccccc2C1,62.8
C(=C/[C@@]12CCNC[C@H]1OC2)/[C@H]1CCc2ccccc2C1,68.1

C11H20S2 (±1 kJ/mol):

isomer,relative enthalpy (kJ/mol)
C1CCC[C@@H]2CSSCC[C@H]2CC1,0.0
C1CCC[C@@H]2CSSCC[C@@H]2CC1,3.7

C14H11NO (±3 kJ/mol):

isomer,relative enthalpy (kJ/mol)
Nc1cc2ccc(-c3ccccc3)cc2o1,0.0
Oc1c[nH]c2cc(-c3ccccc3)ccc12,2.2